Conformers, computed (gas phase, atoms numbered as in the SMILES, hydrogens last, machine-learned potential, ±0.4 kJ/mol)

**CC(=O)CC[C@@H](CN)c1cccs1**

conformer: shape | relative energy (kJ/mol)
1: C1-C2-C4-C5 167°; C2-C4-C5-C6 -67°; C4-C5-C6-C7 -179°; C5-C6-C7-N8 -174°; C6-C7-N8-H24 179° | 0.0
2: C1-C2-C4-C5 169°; C2-C4-C5-C6 -68°; C4-C5-C6-C7 175°; C5-C6-C7-N8 64°; C6-C7-N8-H24 74° | 3.2
3: C1-C2-C4-C5 169°; C2-C4-C5-C6 -67°; C4-C5-C6-C7 180°; C5-C6-C7-N8 -63°; C6-C7-N8-H24 -55° | 3.2
4: C1-C2-C4-C5 -143°; C2-C4-C5-C6 93°; C4-C5-C6-C7 -179°; C5-C6-C7-N8 -173°; C6-C7-N8-H24 179° | 5.7
5: C1-C2-C4-C5 163°; C2-C4-C5-C6 -62°; C4-C5-C6-C7 -175°; C5-C6-C7-N8 -174°; C6-C7-N8-H24 66° | 5.7

**Cc1c(C#N)c(SC#N)nc(C(=O)O)c1CSc1[nH]nnc1Br**

1: C3-C6-S7-C8 177°; N10-C11-C12-O13 -173°; C11-C12-O14-H27 -3°; C11-C15-C16-S17 -97°; C15-C16-S17-C18 35°; hydrogen bond O14-H···N10 1.94 Å | 0.0
2: C3-C6-S7-C8 180°; N10-C11-C12-O13 -177°; C11-C12-O14-H27 0°; C11-C15-C16-S17 72°; C15-C16-S17-C18 66°; hydrogen bond O14-H···N10 1.96 Å | 8.1
3: C3-C6-S7-C8 179°; N10-C11-C12-O13 178°; C11-C12-O14-H27 0°; C11-C15-C16-S17 85°; C15-C16-S17-C18 -150°; hydrogen bond O14-H···N10 1.95 Å; hydrogen bond N19-H···O13 2.04 Å | 8.5
4: C3-C6-S7-C8 -58°; N10-C11-C12-O13 178°; C11-C12-O14-H27 -1°; C11-C15-C16-S17 -94°; C15-C16-S17-C18 56°; hydrogen bond O14-H···N10 1.93 Å | 13.1
5: C3-C6-S7-C8 55°; N10-C11-C12-O13 -178°; C11-C12-O14-H27 -1°; C11-C15-C16-S17 -96°; C15-C16-S17-C18 48°; hydrogen bond O14-H···N10 1.92 Å | 14.1

**CC(=O)NC[C@@H](S)C#N**

1: C1-C2-N4-C5 175°; C2-N4-C5-C6 -71°; N4-C5-C6-S7 177°; C5-C6-S7-H17 69° | 0.0
2: C1-C2-N4-C5 179°; C2-N4-C5-C6 -74°; N4-C5-C6-S7 178°; C5-C6-S7-H17 -70° | 2.4
3: C1-C2-N4-C5 175°; C2-N4-C5-C6 -73°; N4-C5-C6-S7 -180°; C5-C6-S7-H17 -176° | 3.9
4: C1-C2-N4-C5 -177°; C2-N4-C5-C6 99°; N4-C5-C6-S7 -61°; C5-C6-S7-H17 -20° | 5.5
5: C1-C2-N4-C5 -176°; C2-N4-C5-C6 70°; N4-C5-C6-S7 59°; C5-C6-S7-H17 176° | 7.1

**NC(=O)[C@@]12C[C@@]1(S(N)(=O)=O)CN(CO)C[C@H]2CC1CCC1**

1: H22-N1-C2-O3 -8°; N1-C2-C4-C5 -148°; C5-C6-S7-N8 93°; C6-S7-N8-H26 -101°; C11-N12-C13-O14 -60°; hydrogen bond N1-H···N12 1.88 Å; hydrogen bond O14-H···O10 1.98 Å | 0.0
2: H22-N1-C2-O3 -4°; N1-C2-C4-C5 65°; C5-C6-S7-N8 -150°; C6-S7-N8-H26 76°; C11-N12-C13-O14 -91°; hydrogen bond N8-H···O14 2.01 Å | 6.6
3: H22-N1-C2-O3 -173°; N1-C2-C4-C5 69°; C5-C6-S7-N8 89°; C6-S7-N8-H26 128°; C11-N12-C13-O14 78°; hydrogen bond O14-H···O3 1.99 Å | 13.7
4: H22-N1-C2-O3 -157°; N1-C2-C4-C5 -150°; C5-C6-S7-N8 88°; C6-S7-N8-H26 135°; C11-N12-C13-O14 61°; hydrogen bond N1-H···N12 1.88 Å | 14.5
5: H22-N1-C2-O3 167°; N1-C2-C4-C5 122°; C5-C6-S7-N8 -167°; C6-S7-N8-H26 -99°; C11-N12-C13-O14 -162°; C2 on C4 axial; C5 on C4 equatorial; C5 on C6 equatorial; S7 on C6 axial; C13 on N12 equatorial; C17 on C16 equatorial; hydrogen bond N8-H···N12 1.94 Å | 15.3

**NC(=O)[C@@]12C[C@]1(S(N)(=O)=O)CN(CO)C[C@@H]2CC1CCC1**

1: H22-N1-C2-O3 13°; N1-C2-C4-C5 46°; C5-C6-S7-N8 144°; C6-S7-N8-H26 155°; C11-N12-C13-O14 -69°; hydrogen bond N8-H···O3 2.06 Å | 0.0
2: H22-N1-C2-O3 167°; N1-C2-C4-C5 45°; C5-C6-S7-N8 145°; C6-S7-N8-H26 158°; C11-N12-C13-O14 168°; hydrogen bond N8-H···O3 2.05 Å | 3.7
3: H22-N1-C2-O3 167°; N1-C2-C4-C5 45°; C5-C6-S7-N8 146°; C6-S7-N8-H26 158°; C11-N12-C13-O14 -65°; hydrogen bond N8-H···O3 2.06 Å | 6.8
4: H22-N1-C2-O3 168°; N1-C2-C4-C5 43°; C5-C6-S7-N8 145°; C6-S7-N8-H26 155°; C11-N12-C13-O14 66°; hydrogen bond N8-H···O3 2.07 Å | 9.3
5: H22-N1-C2-O3 -160°; N1-C2-C4-C5 -139°; C5-C6-S7-N8 -93°; C6-S7-N8-H26 111°; C11-N12-C13-O14 67° | 11.6

**NC(=O)[C@@]12C[C@]1(S(N)(=O)=O)CN(CO)C[C@H]2CC1CCC1**

1: H22-N1-C2-O3 166°; N1-C2-C4-C5 49°; C5-C6-S7-N8 141°; C6-S7-N8-H26 -57°; C11-N12-C13-O14 -168°; hydrogen bond N8-H···O3 1.99 Å | 0.0
2: H22-N1-C2-O3 13°; N1-C2-C4-C5 48°; C5-C6-S7-N8 141°; C6-S7-N8-H26 74°; C11-N12-C13-O14 -168°; hydrogen bond N8-H···O3 1.99 Å | 7.4
3: H22-N1-C2-O3 167°; N1-C2-C4-C5 49°; C5-C6-S7-N8 140°; C6-S7-N8-H26 -57°; C11-N12-C13-O14 -68°; hydrogen bond N8-H···O3 1.97 Å | 12.0
4: H22-N1-C2-O3 167°; N1-C2-C4-C5 50°; C5-C6-S7-N8 144°; C6-S7-N8-H26 155°; C11-N12-C13-O14 -68°; hydrogen bond N8-H···O3 2.02 Å | 12.3
5: H22-N1-C2-O3 13°; N1-C2-C4-C5 48°; C5-C6-S7-N8 141°; C6-S7-N8-H26 -56°; C11-N12-C13-O14 65°; hydrogen bond N8-H···O3 1.98 Å | 13.0